## Acidities, computed (isolated molecules, 298.15 K, ±0.5 kcal/mol)

### CC(=O)CC#CCCc1ccccc1

{"ion_formed": "CC(=O)[CH-]C#CCCc1ccccc1", "atom": "C", "deprotonation_enthalpy_kcal_per_mol": 350.8}
{"ion_formed": "[CH2-]C(=O)CC#CCCc1ccccc1", "atom": "C", "deprotonation_enthalpy_kcal_per_mol": 360.4}

### CC(=O)CC#CCF

{"ion_formed": "CC(=O)[CH-]C#CCF", "atom": "C", "deprotonation_enthalpy_kcal_per_mol": 343.1}
{"ion_formed": "[CH2-]C(=O)CC#CCF", "atom": "C", "deprotonation_enthalpy_kcal_per_mol": 359.9}

### CC(=O)CC#CCN

{"ion_formed": "CC(=O)[CH-]C#CCN", "atom": "C", "deprotonation_enthalpy_kcal_per_mol": 348.9}
{"ion_formed": "[CH2-]C(=O)CC#CCN", "atom": "C", "deprotonation_enthalpy_kcal_per_mol": 362.6}
{"ion_formed": "CC(=O)CC#CC[NH-]", "atom": "N", "deprotonation_enthalpy_kcal_per_mol": 385.0}

### CC(=O)CC#CCOC(C)=O

{"ion_formed": "CC(=O)[CH-]C#CCOC(C)=O", "atom": "C", "deprotonation_enthalpy_kcal_per_mol": 347.1}
{"ion_formed": "[CH2-]C(=O)CC#CCOC(C)=O", "atom": "C", "deprotonation_enthalpy_kcal_per_mol": 361.6}
{"ion_formed": "[CH2-]C(=O)OCC#CCC(C)=O", "atom": "C", "deprotonation_enthalpy_kcal_per_mol": 362.3}